## Computed bond strengths of C=CN(c1ccccn1)C1CCNc2nnoc21 (gas phase, 298.15 K, some bonds left out, machine-learned potential, ±0.7 kcal/mol)

bond: radicals formed; bond dissociation enthalpy (kcal/mol)
C-N: C=C[N]c1ccccn1 + [CH]1CCNc2nnoc21; 49.3
C-H: C=CN([C]1CCNc2nnoc21)c1ccccn1 + hydrogen atom, [H]; 78.2
C-N: C=C[N]C1CCNc2nnoc21 + [c]1ccccn1; 83.7
C-N: vinyl radical, [CH]=C + c1ccc([N]C2CCNc3nnoc32)nc1; 87.9
C-H: C=CN(c1ccccn1)C1C[CH]Nc2nnoc21 + hydrogen atom, [H]; 92.3
C-H: C=CN(c1ccccn1)C1[CH]CNc2nnoc21 + hydrogen atom, [H]; 100.5
C-H: C=[C]N(c1ccccn1)C1CCNc2nnoc21 + hydrogen atom, [H]; 104.7
C-H: C=CN(c1ccc[c]n1)C1CCNc2nnoc21 + hydrogen atom, [H]; 107.5
C-H: C=CN(c1[c]cccn1)C1CCNc2nnoc21 + hydrogen atom, [H]; 111.1
C-H: C=CN(c1c[c]ccn1)C1CCNc2nnoc21 + hydrogen atom, [H]; 112.2
C-H: [CH]=CN(c1ccccn1)C1CCNc2nnoc21 + hydrogen atom, [H]; 112.3
C-H: C=CN(c1cc[c]cn1)C1CCNc2nnoc21 + hydrogen atom, [H]; 114.7